Computed effects of one substituent (isolated molecules, 298.15 K, ±2 kJ/mol)

Bond dissociation enthalpy

substituent: molecule; product; bond dissociation enthalpy (kJ/mol)
benzyl: c1ccc(CC2CCCCO2)cc1; [CH]1CCCOC1Cc1ccccc1 + [H]; 420.8
fluoro: FC1CCCCO1; FC1[CH]CCCO1 + [H]; 421.5
amino: NC1CCCCO1; NC1[CH]CCCO1 + [H]; 421.4
tert-butyl: CC(C)(C)C1CCCCO1; CC(C)(C)C1[CH]CCCO1 + [H]; 418.3
isopropyl: CC(C)C1CCCCO1; CC(C)C1[CH]CCCO1 + [H]; 419.2

methoxymethyl: COCCC(F)OC(F)(F)F; COCC[CH]OC(F)(F)F + [F]; 495.1
methylthio: CSCC(F)OC(F)(F)F; CSC[CH]OC(F)(F)F + [F]; 484.9
carbamoyl: NC(=O)CC(F)OC(F)(F)F; NC(=O)C[CH]OC(F)(F)F + [F]; 489.5
4-methylphenyl: Cc1ccc(CC(F)OC(F)(F)F)cc1; Cc1ccc(C[CH]OC(F)(F)F)cc1 + [F]; 494.1
cyclopropyl: FC(CC1CC1)OC(F)(F)F; [F] + FC(F)(F)O[CH]CC1CC1; 494.1

Proton affinity

substituent: molecule; product; proton affinity (kJ/mol)
benzyl: CC#CCSSCCc1ccccc1; CC#CC[SH+]SCCc1ccccc1; 847.7
4-chlorophenyl: CC#CCSSCc1ccc(Cl)cc1; CC#CC[SH+]SCc1ccc(Cl)cc1; 828.5
4-nitrophenyl: CC#CCSSCc1ccc([N+](=O)[O-])cc1; CC#CC[SH+]SCc1ccc([N+](=O)[O-])cc1; 807.8
methyl: CC#CCSSCC; CC#CC[SH+]SCC; 822.2
methylsulfonyl: CC#CCSSCS(C)(=O)=O; CC#CC[SH+]SCS(C)(=O)=O; 817.4